# Deprotonation enthalpies (calculated, gas phase, 298.15 K, ±0.6 kcal/mol)

## CC(=O)NC1CCSC1

ion formed: atom; deprotonation enthalpy (kcal/mol)
- CC(=O)[N-]C1CCSC1: N; 353.8
- [CH2-]C(=O)NC1CCSC1: C; 372.4

## CC(=O)NC1CCc2nocc2CC1[N+](=O)[O-]

- CC(=O)NC1CCc2nocc2C[C-]1[N+](=O)[O-]: C; 336.4
- CC(=O)[N-]C1CCc2nocc2CC1[N+](=O)[O-]: N; 340.5
- [CH2-]C(=O)NC1CCc2nocc2CC1[N+](=O)[O-]: C; 363.7

## CC(=O)NC1CN(C)OC1(Cl)NC(C)=O

- CC(=O)[N-]C1CN(C)OC1(Cl)NC(C)=O: N; 338.6
- [CH2-]C(=O)NC1(Cl)ON(C)CC1NC(C)=O: C; 352.2
- [CH2-]C(=O)NC1CN(C)OC1(Cl)NC(C)=O: C; 356.3